## Computed geometry (isolated molecules, Å, at the energy minimum)

49
C18H26N2O3
C 2.19 0.43 0.40
H -1.98 -1.74 4.28
H 3.06 -0.58 2.08
H -4.32 2.12 -1.14
H 2.17 -1.56 -5.70
C -3.43 1.88 -0.57
O -2.01 0.24 3.71
C -1.73 0.03 0.66
H -2.07 1.85 1.75
H 1.51 0.07 -5.74
H 3.64 -0.80 -3.76
C -3.08 0.31 2.79
H -0.12 1.02 2.72
H -2.85 2.81 -0.39
C 1.28 1.28 1.24
C -0.48 -0.50 1.40
C 2.16 0.51 -0.99
H -0.02 -2.21 2.62
H 0.76 1.99 0.59
C 2.95 -0.32 -1.79
H -0.87 0.05 -1.33
H -0.48 -0.82 4.41
H 4.51 -2.03 0.69
C -2.63 0.94 1.49
C 1.38 -0.92 -5.30
H 1.89 1.88 1.93
C 3.05 -0.50 1.00
H -3.51 -0.68 2.61
C -1.34 -1.01 3.77
N 0.41 0.46 2.06
H 0.41 -1.32 -5.56
C 3.85 -1.32 0.22
H -2.33 -0.85 0.41
H -1.66 -2.19 1.99
H 4.41 -1.88 -1.78
O 0.61 -1.17 -3.06
H 2.88 0.77 -3.64
H 1.48 1.22 -1.46
H -3.86 0.93 3.25
H -0.87 1.64 -0.52
C 2.82 -0.26 -3.28
C 1.50 -0.83 -3.80
C -0.88 -1.56 2.42
H 0.13 -1.00 0.64
O -2.65 1.02 -1.35
H -4.43 1.86 1.19
C -1.44 0.71 -0.67
C 3.80 -1.23 -1.17
N -3.81 1.25 0.68

Structure: CC(=O)Cc1cccc(CN[C@H]2CCOC[C@@H]3NCOC[C@@H]23)c1

31
C13H16N2
H -3.61 -0.35 1.72
N 3.28 -0.26 -1.22
N -1.08 2.40 -0.89
C -0.40 -0.88 0.75
H -4.49 1.63 0.88
C -3.60 2.00 0.37
C -2.48 1.00 0.49
C -1.64 -1.09 1.38
H 0.29 -2.81 2.73
H -0.29 -3.68 1.31
H -1.80 -1.98 1.97
C 1.02 0.49 -0.72
H 4.42 0.63 -2.70
H -0.14 2.75 -0.87
H 3.75 -1.12 -1.40
H 2.68 -2.28 0.31
H -1.74 3.13 -0.67
C 0.52 -3.06 1.69
C -2.65 -0.18 1.24
H 2.68 0.63 -3.05
C 2.05 -0.42 -0.60
C 1.86 -1.57 0.21
H -3.33 2.96 0.83
H 3.34 1.73 -1.84
H 1.14 1.34 -1.37
C 0.68 -1.82 0.86
H -3.85 2.19 -0.67
H 1.43 -3.64 1.68
C 3.43 0.73 -2.26
C -0.20 0.29 -0.03
C -1.26 1.24 -0.12

Structure: CNc1cc(C)c2ccc(C)c(N)c2c1

35
C17H18
C -0.52 2.44 -1.46
C 0.51 -1.05 -0.68
C 1.66 -1.00 -1.46
C -3.04 1.14 1.36
H -3.25 -0.76 0.37
C -0.64 0.14 2.33
H 1.20 -3.72 1.27
C 2.48 -2.95 -0.28
C 2.64 -1.98 -1.26
H 0.30 -0.24 2.70
C -2.26 1.92 2.19
C 0.94 2.05 -1.22
H -0.79 -2.64 2.01
C 1.55 1.34 -2.39
H 3.54 -1.96 -1.86
H 2.37 -0.29 -3.39
H -0.28 -0.32 -0.86
C 0.32 -2.01 0.30
H -1.15 1.56 -1.60
H -1.74 -2.54 0.54
C 1.87 0.04 -2.48
H 1.77 1.96 -3.25
H -2.57 2.92 2.45
C -2.63 -0.15 1.02
C 1.32 -2.96 0.50
H -0.62 3.06 -2.35
H -3.98 1.52 0.98
H 3.24 -3.69 -0.12
C -1.43 -0.66 1.50
H -0.92 3.00 -0.61
H 1.02 1.45 -0.32
C -0.95 -2.04 1.11
C -1.05 1.42 2.67
H 1.52 2.96 -1.04
H -0.43 2.03 3.32

Structure: CC/C=C\c1cccc(Cc2ccccc2)c1

25
C8H13NO3
C 0.19 -0.02 -0.38
H 1.48 0.85 1.15
H -2.17 1.06 -1.35
H 1.02 2.73 -2.31
C 1.00 -1.16 1.56
C -1.28 1.31 -1.92
H 2.08 1.84 -1.22
O 1.74 -1.76 2.33
O -0.42 -2.94 3.14
H 1.39 1.04 -2.64
H -1.48 0.34 0.98
C 1.19 1.76 -1.84
H 0.35 -0.77 -1.17
H -1.43 2.28 -2.39
C -0.03 1.33 -1.04
O -2.31 -2.28 2.15
N -0.35 -1.36 1.47
H -1.74 -1.05 -0.07
H 0.53 -2.70 3.06
C 1.38 -0.09 0.58
C -1.12 -2.23 2.27
C -0.99 -0.50 0.48
H 2.34 -0.31 0.12
H -0.19 2.06 -0.23
H -1.16 0.57 -2.71

Structure: CC(C)[C@H]1CC(=O)N(C(=O)O)C1

32
C14H10FN3O4
O 1.15 2.63 -1.07
H 1.83 4.69 0.09
C 1.65 2.68 0.05
H -5.16 -1.61 -2.74
O 2.67 0.04 2.37
O 0.36 -1.73 -1.97
H 0.58 -2.42 1.42
C 2.76 1.28 1.87
N 2.02 3.85 0.61
H 3.51 1.92 2.31
C 0.10 -0.15 -0.23
N -1.09 -0.21 0.20
H 1.10 1.21 -1.94
C -2.13 -0.55 -0.69
C -2.48 0.22 -1.79
O 1.07 0.34 -2.40
H 1.67 -3.67 3.21
H 2.74 -2.21 3.60
H 2.21 3.92 1.59
F -2.61 -2.43 0.62
C 1.96 -2.66 3.00
C 1.18 0.22 0.71
C 1.88 1.47 0.85
C 1.37 -1.98 2.01
C 1.69 -0.61 1.66
C -2.93 -1.67 -0.42
C -4.29 -1.29 -2.18
C -3.58 -0.16 -2.55
H -3.88 0.42 -3.41
H -1.90 1.10 -2.03
N -3.96 -2.04 -1.12
C 0.52 -0.59 -1.63

Structure: C=Cc1occ(C(N)=O)c1/C(=N/c1cccnc1F)C(=O)O

36
C12H22O2
H 2.44 2.15 0.90
H -3.29 0.08 1.54
H 2.31 2.86 -1.45
H -1.33 -0.06 -1.27
H -2.59 1.51 2.31
H 1.17 -0.12 1.89
O -0.29 -3.76 -0.34
H 0.69 2.24 1.05
H 2.33 0.09 -0.22
H -0.68 2.27 -1.20
C 0.69 0.64 -1.53
H 0.22 2.42 -2.71
C 0.30 2.11 -1.67
H -1.39 -1.30 2.36
C -1.31 -0.21 2.31
H 0.88 -2.00 -2.08
H -1.33 -2.09 0.00
C -0.15 -1.79 -1.74
C -0.32 -2.34 -0.33
C 1.34 0.54 -0.11
H -0.73 -0.10 -2.91
H 0.59 -4.03 -0.64
H 1.49 0.45 -2.25
C -2.67 0.42 2.37
C 0.63 -0.30 0.94
H -3.17 0.16 3.30
H 1.69 -2.07 0.37
H -0.81 -2.36 -2.38
H 1.11 3.89 -0.67
H -0.69 0.12 3.15
C 0.67 -1.81 0.69
H 0.49 -2.35 1.62
O -0.69 0.19 1.09
C 1.37 2.86 -0.89
C -0.46 -0.30 -1.88
C 1.51 2.00 0.37

Structure: CCO[C@H]1C[C@H](O)CC[C@H]2CCC[C@H]21